## Calculated electron affinities of radicals (gas phase, 298.15 K, from a machine-learned potential, ±0.5 kcal/mol)

radical                     anion                        electron affinity (kcal/mol)
[CH2]C(=O)C1C=CCCC1c1ccco1  [CH2-]C(=O)C1C=CCCC1c1ccco1  47.9
CC(=O)[C]1C=CCCC1c1ccco1    CC(=O)[C-]1C=CCCC1c1ccco1    42.2
[CH2]C(=O)C1CC=CCC1         [CH2-]C(=O)C1CC=CCC1         45.0
CC(=O)[C]1CC=CCC1           CC(=O)[C-]1CC=CCC1           34.9